**Electron affinities of radicals (calculated, isolated molecules, 298.15 K, machine-learned potential, ±2 kJ/mol)**

radical,anion,electron affinity (kJ/mol)
COCOC(=O)[C](O)O,COCOC(=O)[C-](O)O,111
COCOC(=O)[C](O)S,COCOC(=O)[C-](O)S,165
COCOC(=O)C(O)[S],COCOC(=O)C(O)[S-],279
COCOC(=O)C([O])O,COCOC(=O)C([O-])O,292